Interaction energies, computed (gas phase, molecules kept rigid in the shapes that they have in contact, zero with the same shapes far apart, ±0.4 kJ/mol)

**FC(F)(F)CCl and c1cnc[nH]1, Cl···C**

distance (Å): energy (kJ/mol)
- 3.33: -14
- 3.53: -24
- 3.73: -26
- 3.93: -25
- 4.13: -22
- 4.43: -17
- 4.73: -13
- 5.23: -9
- 5.73: -6
- 6.73: -3
- 7.73: -2
- 9.73: -1

**CC(=O)[O-] (acetate) and C=CC=O (acrolein), O···H**

- 1.72: -47
- 1.92: -66
- 2.12: -71
- 2.32: -68
- 2.52: -63
- 2.82: -54
- 3.12: -45
- 3.62: -34
- 4.12: -26
- 5.12: -17
- 6.12: -11
- 8.12: -6

**O=CC[C@@H](O)Br and Br (hydrogen bromide), O···Br**

- 2.89: -8
- 3.09: -20
- 3.29: -23
- 3.49: -21
- 3.69: -18
- 3.99: -13
- 4.29: -10
- 4.79: -6
- 5.29: -3
- 6.29: -1
- 7.29: -1
- 9.29: 0

**C[SiH2]NC(C)=O and CC (ethane), C···C**

- 3.09: -5
- 3.29: -10
- 3.49: -12
- 3.69: -11
- 3.89: -10
- 4.19: -7
- 4.49: -5
- 4.99: -3
- 5.49: -2
- 6.49: -1
- 7.49: 0
- 9.49: 0

**C#CCC(=O)Br and c1ccsc1 (thiophene), Br···S**

- 3.81: -14
- 4.01: -23
- 4.21: -24
- 4.41: -23
- 4.61: -21
- 4.91: -17
- 5.21: -13
- 5.71: -8
- 6.21: -5
- 7.21: -2
- 8.21: -1
- 10.21: 0

**C=CC1CCC1 and N#Cc1ccccc1 (benzonitrile), C···C**

- 3.24: -11
- 3.44: -16
- 3.64: -17
- 3.84: -17
- 4.04: -15
- 4.34: -12
- 4.64: -9
- 5.14: -6
- 5.64: -4
- 6.64: -2
- 7.64: -1
- 9.64: 0